Isomers (computed, isolated molecules, 298.15 K)

C13H19N3O3S (±0.3 kcal/mol)

isomer,enthalpy above the lowest of these (kcal/mol)
NC(=O)c1snnc1CC(=O)[C@H]1CC[C@H](CCO)CC1,0.0
NC(=O)c1snnc1CC(=O)[C@H]1CC[C@@H](CCO)CC1,5.9

C6H7ClFNO2 (±0.5 kcal/mol)

isomer,enthalpy above the lowest of these (kcal/mol)
O=C1NC(=O)[C@@H](CCl)[C@@H]1CF,0.0
NC[C@@H](O)c1c(F)coc1Cl,53.3

C8H12OS (±0.2 kcal/mol)

isomer,enthalpy above the lowest of these (kcal/mol)
C[S@@](=O)/C=C/C=C\C1CC1,0.0
C[S@@](=O)/C=C/C=C/C1CC1,0.6
C[S@@](=O)/C=C\C=C/C1CC1,2.9
C[S@@](=O)/C=C\C=C\C1CC1,3.0

C13H17N5 (±0.3 kcal/mol)

isomer,enthalpy above the lowest of these (kcal/mol)
CN[C@@H]1CC[C@H](Nc2cn[nH]c2)c2cnccc21,0.0
CN[C@@H]1CC[C@@H](Nc2cn[nH]c2)c2cnccc21,0.9

C6H8O4 (±0.5 kcal/mol)

isomer,enthalpy above the lowest of these (kcal/mol)
COC(=O)C1(C(=O)O)CC1,0.0
C=C[C@@H](O)C(=O)OCC=O,24.7
C=CCOC(=O)[C@@H](O)C=O,25.5
OCc1cc(O)c(CO)o1,29.4
C#CCOC(=O)[C@@H](O)CO,46.4
C#C[C@@H](O)C(=O)OCCO,48.9

C8H14O3 (±0.5 kcal/mol)

isomer,enthalpy above the lowest of these (kcal/mol)
CC(C)(C)[C@@H](O)C(=O)CC=O,0.0
C=C(C)[C@@H](O)C(=O)CCCO,9.3
C=CC[C@@H](O)C(=O)CCCO,13.4
COC[C@@H](O)C(=O)CC1CC1,30.1
CC#C[C@@H](O)[C@H](O)CCOC,45.6

C6H9BrOS (±0.19 kcal/mol)

isomer,enthalpy above the lowest of these (kcal/mol)
C=C[C@@H](Br)OC/C=C\S,0.0
C=C[C@@H](Br)OC/C=C/S,0.2

C3H2N4O4 (±0.5 kcal/mol)

isomer,enthalpy above the lowest of these (kcal/mol)
O=C(O)c1nnn(C(=O)O)n1,0.0
NC(=O)c1nonc1[N+](=O)[O-],101.6